# Geometry (calculated, gas phase, Å, at the energy minimum)

15
C4H7ClN2O
C 0.23 0.19 -0.55
H 0.12 1.52 1.87
H 0.85 0.92 -1.06
C 1.07 -0.87 0.22
H -1.52 1.39 -0.53
H -0.99 2.59 1.36
H -0.75 -0.93 -2.26
H -1.48 0.17 0.74
N -0.28 1.94 1.05
C 0.45 -1.91 -0.75
C -0.87 0.91 0.20
H 2.14 -0.76 0.11
O 0.54 -3.09 -0.91
Cl 0.71 -1.15 1.92
N -0.23 -0.91 -1.40
SMILES: NC[C@@H]1NC(=O)[C@@H]1Cl